Enthalpies of homolysis (calculated, gas phase, 298.15 K, ±0.02 eV):

**O=C1C=CC=CC1CCl**

bond: radicals formed; enthalpy of homolysis (eV)
- C-C: O=C1[CH]C=CC=C1 + [CH2]Cl; 2.460
- C-Cl: [CH2]C1C=CC=CC1=O + [Cl]; 3.672
- C-H: O=C1[C]=CC=CC1CCl + [H]; 4.942
- C-H: O=C1C=[C]C=CC1CCl + [H]; 4.786
- C-H: O=C1C=C[C]=CC1CCl + [H]; 4.878
- C-H: O=C1C=CC=[C]C1CCl + [H]; 4.793
- C-H: O=C1C=CC=C[C]1CCl + [H]; 2.915
- C-H: O=C1C=CC=CC1[CH]Cl + [H]; 4.263

**C#Cc1cccc(CCCC)c1**

- C-C: [C]#C + CCCCc1c[c]ccc1; 6.058
- C-C: C#Cc1c[c]ccc1 + [CH2]CCC; 4.472
- C-C: C#Cc1cccc([CH2])c1 + [CH2]CC; 3.361
- C-C: C#Cc1cccc(C[CH2])c1 + [CH2]C; 3.865
- C-C: C#Cc1cccc(CC[CH2])c1 + [CH3]; 3.883
- C-H: [C]#Cc1cccc(CCCC)c1 + [H]; 5.655
- C-H: C#Cc1[c]ccc(CCCC)c1 + [H]; 4.952
- C-H: C#Cc1c[c]cc(CCCC)c1 + [H]; 4.887
- C-H: C#Cc1cc[c]c(CCCC)c1 + [H]; 4.889
- C-H: C#Cc1cccc([CH]CCC)c1 + [H]; 3.829
- C-H: C#Cc1cccc(C[CH]CC)c1 + [H]; 4.304
- C-H: C#Cc1cccc(CC[CH]C)c1 + [H]; 4.281
- C-H: C#Cc1cccc(CCC[CH2])c1 + [H]; 4.386
- C-H: C#Cc1[c]c(CCCC)ccc1 + [H]; 4.932

**CSC1CCCC1c1ccccc1**

- C-S: [CH3] + [S]C1CCCC1c1ccccc1; 3.208
- C-S: C[S] + [CH]1CCCC1c1ccccc1; 3.050
- C-C: CSC1[CH]CCC1 + [c]1ccccc1; 4.315
- C-H: [CH2]SC1CCCC1c1ccccc1 + [H]; 4.051
- C-H: CS[C]1CCCC1c1ccccc1 + [H]; 3.887
- C-H: CSC1[CH]CCC1c1ccccc1 + [H]; 4.155
- C-H: CSC1C[CH]CC1c1ccccc1 + [H]; 4.200
- C-H: CSC1CC[CH]C1c1ccccc1 + [H]; 4.163
- C-H: CSC1CCC[C]1c1ccccc1 + [H]; 3.599
- C-H: CSC1CCCC1c1[c]cccc1 + [H]; 4.848
- C-H: CSC1CCCC1c1c[c]ccc1 + [H]; 4.876
- C-H: CSC1CCCC1c1cc[c]cc1 + [H]; 4.873